Torsional profiles of C[S@@](=O)CCCl (calculated, gas phase, the rest relaxed at each angle, atoms numbered as in the SMILES, hydrogens last, ±0.1 kcal/mol)

S2-C4-C5-Cl6 angle (degrees): relative energy (kcal/mol)
- 0: 4.2
- 60: 0.3
- 120: 2.4
- 180: 0.3
- 240: 1.7
- 300: 0.2